## Dissociation curves (computed, gas phase, molecules kept rigid in the shapes that they have in contact, zero with the same shapes far apart, from a machine-learned potential, ±0.1 kcal/mol)

### methylammonium, C[NH3+] and formamide, NC=O, H···O

distance (Å)  interaction energy (kcal/mol)
1.20          -15.7
1.40          -27.3
1.60          -29.8
1.80          -28.5
2.00          -25.8
2.30          -21.5
2.60          -17.9
3.10          -13.4
3.60          -10.5
4.60          -6.9
5.60          -5.0
7.60          -2.9

### C#CB(O)O and chloromethane, CCl, H···Cl

distance (Å)  interaction energy (kcal/mol)
1.94          -1.3
2.14          -3.7
2.34          -4.2
2.54          -3.9
2.74          -3.4
3.04          -2.5
3.34          -1.8
3.84          -1.1
4.34          -0.6
5.34          -0.2
6.34          -0.1
8.34          0.0

### ethane, CC and nitromethane, C[N+](=O)[O-], C···N

distance (Å)  interaction energy (kcal/mol)
3.12          -0.5
3.32          -1.7
3.52          -2.0
3.72          -1.9
3.92          -1.6
4.22          -1.1
4.52          -0.8
5.02          -0.4
5.52          -0.2
6.52          -0.1
7.52          0.0
9.52          0.0

### pyridinium, c1cc[nH+]cc1 and dimethyl sulfone, CS(C)(=O)=O, H···O

distance (Å)  interaction energy (kcal/mol)
1.32          -15.6
1.52          -24.9
1.72          -26.9
1.92          -25.8
2.12          -23.6
2.42          -20.0
2.72          -16.9
3.22          -13.0
3.72          -10.4
4.72          -7.1
5.72          -5.2
7.72          -3.1

### CN(C)[P@@H]CCl and chlorobenzene, Clc1ccccc1, Cl···C

distance (Å)  interaction energy (kcal/mol)
3.28          -4.0
3.48          -5.1
3.68          -5.4
3.88          -5.2
4.08          -4.9
4.38          -4.2
4.68          -3.5
5.18          -2.5
5.68          -1.8
6.68          -0.9
7.68          -0.4
9.68          -0.1

### NC[SiH3] and ethanol, CCO, N···H

distance (Å)  interaction energy (kcal/mol)
1.55          -2.8
1.75          -6.6
1.95          -7.5
2.15          -7.0
2.35          -6.1
2.65          -4.7
2.95          -3.5
3.45          -2.1
3.95          -1.3
4.95          -0.6
5.95          -0.3
7.95          -0.1